Reaction enthalpies from bond strengths, calculated (isolated molecules, 298.15 K, bond dissociation enthalpies in kJ/mol, ±2 kJ/mol)

C#CCC=Cc1cccc(CO)c1 + Cl → OCc1cccc(Cl)c1 + C#CCC=C
Broken: C-C in C#CCC=Cc1cccc(CO)c1 491.2, Cl-H in Cl 431.1
Formed: C-Cl in OCc1cccc(Cl)c1 404.9, C-H in C#CCC=C 468.9
ΔH = 922.3 - 873.8 = 48.5 kJ/mol